**Reaction thermochemistry (computed, isolated molecules, 298.15 K, machine-learned potential, ±0.6 kcal/mol)**

{"reaction": "CC(C)(C)C(C)(C)CCl + methane, C ⇌ ethane, CC + CC(CCl)C(C)(C)C", "type": "exchange of groups with methane", "reaction_enthalpy_kcal_per_mol": 2.1}
{"reaction": "CC(C)(C)C(C)(C)CCl + water, O ⇌ CC(C)(C)C(C)(C)CO + hydrogen chloride, Cl", "type": "exchange of chlorine for hydroxyl", "reaction_enthalpy_kcal_per_mol": 6.6}
{"reaction": "CC(C)(C)C(C)(C)CCl + chlorine, ClCl ⇌ CC(C)(C)C(C)(C)C(Cl)Cl + hydrogen chloride, Cl", "type": "chlorination of a saturated carbon", "reaction_enthalpy_kcal_per_mol": -23.8}
{"reaction": "CC(C)(C)C(C)(C)CCl + chlorine, ClCl ⇌ CC(C)(C)C(C)(CCl)CCl + hydrogen chloride, Cl", "type": "chlorination of a saturated carbon", "reaction_enthalpy_kcal_per_mol": -27.1}
{"reaction": "CC(C)(C)C(C)(C)CCl + methane, C ⇌ CC(C)C(C)(C)C + chloroethane, CCCl", "type": "exchange of groups with methane", "reaction_enthalpy_kcal_per_mol": 1.9}
{"reaction": "CC(C)(C)C(C)(C)CF + chlorine, ClCl ⇌ CC(C)(C)C(C)(C)C(F)Cl + hydrogen chloride, Cl", "type": "chlorination of a saturated carbon", "reaction_enthalpy_kcal_per_mol": -29.7}
{"reaction": "CC(C)(C)C(C)(C)CF + chlorine, ClCl ⇌ CC(C)(CF)C(C)(C)CCl + hydrogen chloride, Cl", "type": "chlorination of a saturated carbon", "reaction_enthalpy_kcal_per_mol": -28.0}
{"reaction": "CC(C)(C)C(C)(C)CF + methane, C ⇌ neopentane, CC(C)(C)C + CC(C)CF", "type": "exchange of groups with methane", "reaction_enthalpy_kcal_per_mol": -1.3}
{"reaction": "CC(C)(C)C(C)(C)CN + methane, C ⇌ CC(C)(C)CN + isobutane, CC(C)C", "type": "exchange of groups with methane", "reaction_enthalpy_kcal_per_mol": -1.5}
{"reaction": "CC(C)(C)C(C)(C)CN + methane, C ⇌ ethane, CC + CC(C)C(C)(C)CN", "type": "exchange of groups with methane", "reaction_enthalpy_kcal_per_mol": 2.0}
{"reaction": "CC(C)(C)C(C)(C)CN + chlorine, ClCl ⇌ CC(C)(CN)C(C)(C)CCl + hydrogen chloride, Cl", "type": "chlorination of a saturated carbon", "reaction_enthalpy_kcal_per_mol": -27.4}
{"reaction": "CC(C)(C)C(C)(C)CN + chlorine, ClCl ⇌ CC(C)(C)C(C)(CN)CCl + hydrogen chloride, Cl", "type": "chlorination of a saturated carbon", "reaction_enthalpy_kcal_per_mol": -27.9}
{"reaction": "CC(C)(C)C(C)(C)CO + chlorine, ClCl ⇌ CC(C)(CO)C(C)(C)CCl + hydrogen chloride, Cl", "type": "chlorination of a saturated carbon", "reaction_enthalpy_kcal_per_mol": -28.6}
{"reaction": "CC(C)(C)C(C)(C)CO + methane, C ⇌ ethane, CC + CC(C)C(C)(C)CO", "type": "exchange of groups with methane", "reaction_enthalpy_kcal_per_mol": 1.9}
{"reaction": "CC(C)(C)C(C)(C)CO ⇌ CC(C)(C)C(C)(C)C=O + hydrogen, [H][H]", "type": "loss of hydrogen from the alcohol", "reaction_enthalpy_kcal_per_mol": 15.5}
{"reaction": "CC(C)(C)C(C)(C)CO + chlorine, ClCl ⇌ CC(C)(C)C(C)(C)C(O)Cl + hydrogen chloride, Cl", "type": "chlorination of a saturated carbon", "reaction_enthalpy_kcal_per_mol": -33.0}
{"reaction": "CC(C)(C)C(C)(C)CO + methane, C ⇌ CC(C)(C)C(C)(C)C + methanol, CO", "type": "exchange of groups with methane", "reaction_enthalpy_kcal_per_mol": 4.7}